# Computed bonds broken and formed (isolated molecules, 298.15 K, bond dissociation enthalpies in kJ/mol, ±1.8 kJ/mol)

COOCCCl + water (O) -> methyl hydroperoxide (COO) + OCCCl; broken O-O in COOCCCl 161.5, O-H in water (O) 496.4; formed O-O in methyl hydroperoxide (COO) 184.3, O-H in OCCCl 446.4; ΔH 657.9 - 630.7 = 27.2 kJ/mol

COOCF + methane (C) -> CCF + methyl hydroperoxide (COO); broken C-O in COOCF 321.5, C-H in methane (C) 438.0; formed C-C in CCF 388.2, O-H in methyl hydroperoxide (COO) 357.1; ΔH 759.5 - 745.3 = 14.2 kJ/mol